**Bond lengths and angles, calculated (gas phase, atoms numbered as in the SMILES, hydrogens last)**

CC(C)(C)c1cncc(Cc2ccccc2)c1

bond,length (Å)
C1-C2,1.527
C2-C3,1.533
C2-C4,1.532
C2-C5,1.523
C5:C6,1.395
C6:N7,1.337
N7:C8,1.331
C8:C9,1.393
C9-C10,1.510
C10-C11,1.507
C11:C12,1.396
C12:C13,1.388
C13:C14,1.393
C14:C15,1.388
C15:C16,1.393
C9:C17,1.389
C17:C5,1.394
C16:C11,1.392
C1-H18,1.090
C1-H19,1.090
C1-H20,1.090
C3-H21,1.091
C3-H22,1.090
C3-H23,1.090
C4-H24,1.090
C4-H25,1.090
C4-H26,1.091
C6-H27,1.081
C8-H28,1.084
C10-H29,1.092
C10-H30,1.092
C12-H31,1.083
C13-H32,1.081
C14-H33,1.081
C15-H34,1.081
C16-H35,1.083
C17-H36,1.083

angle,value (degrees)
C1-C2-C3,108.5
C1-C2-C4,108.3
C1-C2-C5,112.1
C3-C2-C4,109.3
C3-C2-C5,109.1
C4-C2-C5,109.4
C2-C5-C6,123.2
C2-C5-C17,120.3
C6-C5-C17,116.5
C5-C6-N7,124.3
C6-N7-C8,117.4
N7-C8-C9,123.9
C8-C9-C10,121.0
C8-C9-C17,117.3

COc1ccc(CC(=O)OOC(C)=O)cc1

bond,length (Å)
C1-O2,1.414
O2-C3,1.360
C3:C4,1.395
C4:C5,1.384
C5:C6,1.395
C6-C7,1.510
C7-C8,1.507
C8=O9,1.190
C8-O10,1.381
O10-O11,1.431
O11-C12,1.375
C12-C13,1.497
C12=O14,1.192
C6:C15,1.389
C15:C16,1.393
C16:C3,1.392
C1-H17,1.085
C1-H18,1.091
C1-H19,1.091
C4-H20,1.080
C5-H21,1.082
C7-H22,1.090
C7-H23,1.089
C13-H24,1.086
C13-H25,1.085
C13-H26,1.089
C15-H27,1.083
C16-H28,1.079

angle,value (degrees)
C1-O2-C3,116.9
O2-C3-C4,115.8
O2-C3-C16,124.4
C4-C3-C16,119.7
C3-C4-C5,120.0
C4-C5-C6,121.0
C5-C6-C7,120.3
C5-C6-C15,118.6
C7-C6-C15,121.1
C6-C7-C8,111.5
C7-C8-O9,128.1
C7-C8-O10,107.9
O9-C8-O10,124.0
C8-O10-O11,110.1

CC[C@H](O)/C=C/C(=O)C#N

bond,length (Å)
C1-C2,1.522
C2-C3,1.527
C3-O4,1.415
C3-C5,1.498
C5=C6,1.338
C6-C7,1.463
C7=O8,1.209
C7-C9,1.484
C9#N10,1.157
C1-H11,1.089
C1-H12,1.088
C1-H13,1.088
C2-H14,1.090
C2-H15,1.091
C3-H16,1.096
O4-H17,0.959
C5-H18,1.086
C6-H19,1.081

angle,value (degrees)
C1-C2-C3,113.3
C2-C3-O4,107.5
C2-C3-C5,111.2
O4-C3-C5,112.8
C3-C5-C6,124.5
C5-C6-C7,122.6
C6-C7-O8,124.5
C6-C7-C9,116.3
O8-C7-C9,119.2
C7-C9-N10,179.7

NS(=O)(=O)c1cccc(C(CO)CO)c1

bond,length (Å)
N1-S2,1.644
S2=O3,1.428
S2=O4,1.427
S2-C5,1.762
C5:C6,1.389
C6:C7,1.389
C7:C8,1.391
C8:C9,1.395
C9-C10,1.508
C10-C11,1.533
C11-O12,1.410
C10-C13,1.523
C13-O14,1.427
C9:C15,1.395
C15:C5,1.389
N1-H16,1.009
N1-H17,1.009
C6-H18,1.080
C7-H19,1.080
C8-H20,1.082
C10-H21,1.092
C11-H22,1.097
C11-H23,1.089
O12-H24,0.963
C13-H25,1.094
C13-H26,1.093
O14-H27,0.958
C15-H28,1.081

angle,value (degrees)
N1-S2-O3,106.9
N1-S2-O4,107.5
N1-S2-C5,103.6
O3-S2-O4,122.3
O3-S2-C5,107.6
O4-S2-C5,107.5
S2-C5-C6,119.4
S2-C5-C15,119.0
C6-C5-C15,121.6
C5-C6-C7,118.5
C6-C7-C8,120.2
C7-C8-C9,121.3
C8-C9-C10,120.8
C8-C9-C15,118.5

FC(F)(F)O[C@@H]1CC[C@@H](c2ccco2)CC1

bond,length (Å)
F1-C2,1.342
C2-F3,1.322
C2-F4,1.342
C2-O5,1.331
O5-C6,1.452
C6-C7,1.514
C7-C8,1.525
C8-C9,1.533
C9-C10,1.486
C10:C11,1.357
C11:C12,1.434
C12:C13,1.353
C13:O14,1.362
C9-C15,1.533
C15-C16,1.526
C16-C6,1.515
O14:C10,1.365
C6-H17,1.092
C7-H18,1.090
C7-H19,1.093
C8-H20,1.093
C8-H21,1.090
C9-H22,1.094
C11-H23,1.076
C12-H24,1.075
C13-H25,1.074
C15-H26,1.090
C15-H27,1.093
C16-H28,1.089
C16-H29,1.093

angle,value (degrees)
F1-C2-F3,108.0
F1-C2-F4,106.0
F1-C2-O5,112.8
F3-C2-F4,108.1
F3-C2-O5,108.7
F4-C2-O5,112.9
C2-O5-C6,115.6
O5-C6-C7,107.4
O5-C6-C16,109.3
C7-C6-C16,111.7
C6-C7-C8,110.5
C7-C8-C9,111.3
C8-C9-C10,111.6
C8-C9-C15,110.0